## Conformers, calculated (isolated molecules, atoms numbered as in the SMILES, hydrogens last, machine-learned potential, ±0.4 kJ/mol)

### CN(C)[C@H]1C[C@H](CO)N[C@@H](S(C)(=O)=O)C1

| conformer | shape | ΔE (kJ/mol) |
| --- | --- | --- |
| 1 | C1-N2-C4-C5 59°; C5-C6-C7-O8 176°; C6-C7-O8-H28 169°; N9-C10-S11-C12 61°; N2 on C4 equatorial; C7 on C6 axial; S11 on C10 equatorial | 0.00 |
| 2 | C1-N2-C4-C5 58°; C5-C6-C7-O8 60°; C6-C7-O8-H28 177°; N9-C10-S11-C12 63°; N2 on C4 equatorial; C7 on C6 axial; S11 on C10 equatorial | 4.49 |
| 3 | C1-N2-C4-C5 -176°; C5-C6-C7-O8 -61°; C6-C7-O8-H28 -180°; N9-C10-S11-C12 -64°; N2 on C4 equatorial; C7 on C6 axial; S11 on C10 equatorial | 6.50 |
| 4 | C1-N2-C4-C5 163°; C5-C6-C7-O8 60°; C6-C7-O8-H28 68°; N9-C10-S11-C12 64°; N2 on C4 equatorial; C7 on C6 axial; S11 on C10 equatorial | 7.41 |
| 5 | C1-N2-C4-C5 -52°; C5-C6-C7-O8 -61°; C6-C7-O8-H28 -173°; N9-C10-S11-C12 65°; N2 on C4 equatorial; C7 on C6 axial; S11 on C10 equatorial | 7.43 |

### O=C(/C=C(\O)CO)CCF

| conformer | shape | ΔE (kJ/mol) |
| --- | --- | --- |
| 1 | O1-C2-C3-C4 0°; C3-C4-O5-H12 0°; C3-C4-C6-O7 6°; C4-C6-O7-H15 72°; O1-C2-C8-C9 48°; hydrogen bond O5-H···O1 1.65 Å | 0.00 |
| 2 | O1-C2-C3-C4 0°; C3-C4-O5-H12 -1°; C3-C4-C6-O7 -6°; C4-C6-O7-H15 -73°; O1-C2-C8-C9 0°; hydrogen bond O5-H···O1 1.66 Å | 0.13 |
| 3 | O1-C2-C3-C4 0°; C3-C4-O5-H12 1°; C3-C4-C6-O7 -129°; C4-C6-O7-H15 -52°; O1-C2-C8-C9 0°; hydrogen bond O5-H···O1 1.66 Å | 0.85 |
| 4 | O1-C2-C3-C4 0°; C3-C4-O5-H12 0°; C3-C4-C6-O7 0°; C4-C6-O7-H15 -178°; O1-C2-C8-C9 0°; hydrogen bond O5-H···O1 1.66 Å | 1.25 |
| 5 | O1-C2-C3-C4 -2°; C3-C4-O5-H12 1°; C3-C4-C6-O7 -134°; C4-C6-O7-H15 -48°; O1-C2-C8-C9 -40°; hydrogen bond O5-H···O1 1.64 Å | 1.46 |

### CO[C@]1(Cl)C[C@H]1CCO[C@H](C)NO

| conformer | shape | ΔE (kJ/mol) |
| --- | --- | --- |
| 1 | C1-O2-C3-Cl4 69°; C5-C6-C7-C8 155°; C6-C7-C8-O9 63°; C7-C8-O9-C10 -141°; C8-O9-C10-C11 -154°; hydrogen bond O13-H···O2 1.94 Å | 0.00 |
| 2 | C1-O2-C3-Cl4 -71°; C5-C6-C7-C8 156°; C6-C7-C8-O9 64°; C7-C8-O9-C10 176°; C8-O9-C10-C11 -143° | 4.10 |
| 3 | C1-O2-C3-Cl4 -71°; C5-C6-C7-C8 173°; C6-C7-C8-O9 -57°; C7-C8-O9-C10 -109°; C8-O9-C10-C11 -167° | 5.98 |
| 4 | C1-O2-C3-Cl4 -72°; C5-C6-C7-C8 150°; C6-C7-C8-O9 54°; C7-C8-O9-C10 170°; C8-O9-C10-C11 -177° | 7.35 |
| 5 | C1-O2-C3-Cl4 -72°; C5-C6-C7-C8 -85°; C6-C7-C8-O9 -62°; C7-C8-O9-C10 176°; C8-O9-C10-C11 -165° | 12.59 |

### CO[C@]1(Cl)C[C@H]1CCO[C@@H](C)NO

| conformer | shape | ΔE (kJ/mol) |
| --- | --- | --- |
| 1 | C1-O2-C3-Cl4 69°; C5-C6-C7-C8 150°; C6-C7-C8-O9 58°; C7-C8-O9-C10 -146°; C8-O9-C10-C11 -59°; hydrogen bond O13-H···O2 1.93 Å | 0.00 |
| 2 | C1-O2-C3-Cl4 71°; C5-C6-C7-C8 155°; C6-C7-C8-O9 63°; C7-C8-O9-C10 -177°; C8-O9-C10-C11 86°; hydrogen bond O13-H···O9 2.13 Å | 12.12 |
| 3 | C1-O2-C3-Cl4 -69°; C5-C6-C7-C8 165°; C6-C7-C8-O9 -77°; C7-C8-O9-C10 160°; C8-O9-C10-C11 69°; hydrogen bond O13-H···O9 2.16 Å | 12.50 |
| 4 | C1-O2-C3-Cl4 -74°; C5-C6-C7-C8 148°; C6-C7-C8-O9 53°; C7-C8-O9-C10 172°; C8-O9-C10-C11 63° | 13.18 |
| 5 | C1-O2-C3-Cl4 -73°; C5-C6-C7-C8 152°; C6-C7-C8-O9 59°; C7-C8-O9-C10 178°; C8-O9-C10-C11 87° | 14.03 |

### CO[C@]1(Cl)C[C@@H]1CCO[C@@H](C)NO

| conformer | shape | ΔE (kJ/mol) |
| --- | --- | --- |
| 1 | C1-O2-C3-Cl4 -63°; C5-C6-C7-C8 177°; C6-C7-C8-O9 62°; C7-C8-O9-C10 -151°; C8-O9-C10-C11 158° | 0.00 |
| 2 | C1-O2-C3-Cl4 70°; C5-C6-C7-C8 -154°; C6-C7-C8-O9 -65°; C7-C8-O9-C10 179°; C8-O9-C10-C11 148° | 0.74 |
| 3 | C1-O2-C3-Cl4 71°; C5-C6-C7-C8 -149°; C6-C7-C8-O9 -178°; C7-C8-O9-C10 -176°; C8-O9-C10-C11 88°; hydrogen bond O13-H···O9 2.14 Å | 1.45 |
| 4 | C1-O2-C3-Cl4 72°; C5-C6-C7-C8 84°; C6-C7-C8-O9 -68°; C7-C8-O9-C10 167°; C8-O9-C10-C11 144° | 3.07 |
| 5 | C1-O2-C3-Cl4 71°; C5-C6-C7-C8 79°; C6-C7-C8-O9 178°; C7-C8-O9-C10 176°; C8-O9-C10-C11 144° | 3.97 |

### CP(C)[C@H](CC=O)Cc1ccc([N+](=O)[O-])cc1

| conformer | shape | ΔE (kJ/mol) |
| --- | --- | --- |
| 1 | C1-P2-C4-C5 33°; P2-C4-C5-C6 167°; C4-C5-C6-O7 108°; P2-C4-C8-C9 63°; C4-C8-C9-C10 -93° | 0.00 |
| 2 | C1-P2-C4-C5 -69°; P2-C4-C5-C6 171°; C4-C5-C6-O7 -6°; P2-C4-C8-C9 77°; C4-C8-C9-C10 -78° | 0.80 |
| 3 | C1-P2-C4-C5 32°; P2-C4-C5-C6 163°; C4-C5-C6-O7 -4°; P2-C4-C8-C9 65°; C4-C8-C9-C10 -90° | 1.20 |
| 4 | C1-P2-C4-C5 -63°; P2-C4-C5-C6 98°; C4-C5-C6-O7 7°; P2-C4-C8-C9 -178°; C4-C8-C9-C10 -119° | 1.46 |
| 5 | C1-P2-C4-C5 -65°; P2-C4-C5-C6 -57°; C4-C5-C6-O7 -94°; P2-C4-C8-C9 -171°; C4-C8-C9-C10 -100° | 2.32 |